Conformers, computed (gas phase, atoms numbered as in the SMILES, hydrogens last, ±0.1 kcal/mol)

**C=CO[C@H](/C=C/C=O)c1ccccc1**

conformer,shape,energy above the lowest (kcal/mol)
1,C1-C2-O3-C4 -3°; C2-O3-C4-C5 -165°; O3-C4-C5-C6 -1°; C5-C6-C7-O8 -179°; O3-C4-C9-C10 -143°,0.00
2,C1-C2-O3-C4 6°; C2-O3-C4-C5 -81°; O3-C4-C5-C6 -6°; C5-C6-C7-O8 -179°; O3-C4-C9-C10 47°,0.96
3,C1-C2-O3-C4 -174°; C2-O3-C4-C5 -172°; O3-C4-C5-C6 -1°; C5-C6-C7-O8 -180°; O3-C4-C9-C10 -138°,1.32
4,C1-C2-O3-C4 -176°; C2-O3-C4-C5 -168°; O3-C4-C5-C6 -138°; C5-C6-C7-O8 178°; O3-C4-C9-C10 39°,1.65
5,C1-C2-O3-C4 179°; C2-O3-C4-C5 -172°; O3-C4-C5-C6 131°; C5-C6-C7-O8 -179°; O3-C4-C9-C10 32°,1.85

**C=CO[C@H](/C=C\C=O)c1ccccc1**

conformer,shape,energy above the lowest (kcal/mol)
1,C1-C2-O3-C4 -3°; C2-O3-C4-C5 -166°; O3-C4-C5-C6 142°; C5-C6-C7-O8 13°; O3-C4-C9-C10 33°,0.00
2,C1-C2-O3-C4 -1°; C2-O3-C4-C5 -77°; O3-C4-C5-C6 143°; C5-C6-C7-O8 11°; O3-C4-C9-C10 -149°,0.34
3,C1-C2-O3-C4 179°; C2-O3-C4-C5 -173°; O3-C4-C5-C6 141°; C5-C6-C7-O8 15°; O3-C4-C9-C10 34°,1.28
4,C1-C2-O3-C4 1°; C2-O3-C4-C5 -77°; O3-C4-C5-C6 140°; C5-C6-C7-O8 179°; O3-C4-C9-C10 37°,1.33
5,C1-C2-O3-C4 -3°; C2-O3-C4-C5 -165°; O3-C4-C5-C6 -14°; C5-C6-C7-O8 180°; O3-C4-C9-C10 -145°,1.88

**C=CO[C@H](/C=C/CC#N)C(F)(F)F**

conformer,shape,energy above the lowest (kcal/mol)
1,C1-C2-O3-C4 8°; C2-O3-C4-C5 -84°; O3-C4-C5-C6 -8°; C5-C6-C7-C8 -2°; O3-C4-C10-F11 60°,0.00
2,C1-C2-O3-C4 1°; C2-O3-C4-C5 -80°; O3-C4-C5-C6 136°; C5-C6-C7-C8 1°; O3-C4-C10-F11 -177°,0.78
3,C1-C2-O3-C4 9°; C2-O3-C4-C5 -85°; O3-C4-C5-C6 -1°; C5-C6-C7-C8 -119°; O3-C4-C10-F11 -61°,0.94
4,C1-C2-O3-C4 -170°; C2-O3-C4-C5 -150°; O3-C4-C5-C6 1°; C5-C6-C7-C8 -2°; O3-C4-C10-F11 61°,1.19
5,C1-C2-O3-C4 8°; C2-O3-C4-C5 -85°; O3-C4-C5-C6 -4°; C5-C6-C7-C8 124°; O3-C4-C10-F11 -61°,1.42

**C=CO[C@H](/C=C\CC#N)C(F)(F)F**

conformer,shape,energy above the lowest (kcal/mol)
1,C1-C2-O3-C4 3°; C2-O3-C4-C5 -78°; O3-C4-C5-C6 148°; C5-C6-C7-C8 -110°; O3-C4-C10-F11 -57°,0.00
2,C1-C2-O3-C4 3°; C2-O3-C4-C5 -76°; O3-C4-C5-C6 -31°; C5-C6-C7-C8 108°; O3-C4-C10-F11 -60°,0.12
3,C1-C2-O3-C4 5°; C2-O3-C4-C5 -76°; O3-C4-C5-C6 -28°; C5-C6-C7-C8 -152°; O3-C4-C10-F11 -179°,0.37
4,C1-C2-O3-C4 2°; C2-O3-C4-C5 -78°; O3-C4-C5-C6 150°; C5-C6-C7-C8 130°; O3-C4-C10-F11 -176°,0.91
5,C1-C2-O3-C4 158°; C2-O3-C4-C5 -138°; O3-C4-C5-C6 -25°; C5-C6-C7-C8 93°; O3-C4-C10-F11 -61°,2.00